Proton affinities (calculated, gas phase, 298.15 K, from a machine-learned potential, ±0.5 kcal/mol)

**COC(=O)NC(N)=S**

| ion formed | atom | proton affinity (kcal/mol) |
| --- | --- | --- |
| COC(=O)NC(N)=[SH+] | S | 211.6 |
| COC(=[OH+])NC(N)=S | O | 204.4 |

**O=C(CF)OO[N+](=O)[O-]**

| ion formed | atom | proton affinity (kcal/mol) |
| --- | --- | --- |
| O=[N+]([O-])OOC(=[OH+])CF | O | 176.0 |

**O=NOCC(=O)O**

| ion formed | atom | proton affinity (kcal/mol) |
| --- | --- | --- |
| O=NOCC(O)=[OH+] | O | 190.6 |
| O=NOCC(=O)[OH2+] | O | 170.2 |

**CN(C)c1nnns1**

| ion formed | atom | proton affinity (kcal/mol) |
| --- | --- | --- |
| CN(C)c1n[nH+]ns1 | N | 212.0 |
| CN(C)c1nn[nH+]s1 | N | 209.7 |
| C[NH+](C)c1nnns1 | N | 195.3 |

**COCC1CCC=C1O**

| ion formed | atom | proton affinity (kcal/mol) |
| --- | --- | --- |
| C[OH+]CC1CCC=C1O | O | 205.3 |

**NC(C=O)C(=O)NCF**

| ion formed | atom | proton affinity (kcal/mol) |
| --- | --- | --- |
| [NH3+]C(C=O)C(=O)NCF | N | 210.7 |
| NC(C=O)C(=[OH+])NCF | O | 206.0 |

**C=CC(=C)S**

| ion formed | atom | proton affinity (kcal/mol) |
| --- | --- | --- |
| C=CC(=C)[SH2+] | S | 186.9 |

**CC(C)CSCS**

| ion formed | atom | proton affinity (kcal/mol) |
| --- | --- | --- |
| CC(C)C[SH+]CS | S | 200.7 |
| CC(C)CSC[SH2+] | S | 189.4 |

**CSC1CCC(Br)C1**

| ion formed | atom | proton affinity (kcal/mol) |
| --- | --- | --- |
| C[SH+]C1CCC(Br)C1 | S | 206.2 |

**O=C(O)c1cnco1**

| ion formed | atom | proton affinity (kcal/mol) |
| --- | --- | --- |
| O=C(O)c1c[nH+]co1 | N | 203.9 |
| OC(=[OH+])c1cnco1 | O | 190.6 |

**CC(CS)OO**

| ion formed | atom | proton affinity (kcal/mol) |
| --- | --- | --- |
| CC(C[SH2+])OO | S | 195.0 |
| CC(CS)[OH+]O | O | 189.6 |